# Geometry (computed, gas phase, Å, at the energy minimum)

## CC(=O)[C@H]1CCCC[C@@H]1P(C)C, C10H19OP

31
CC(=O)[C@H]1CCCC[C@@H]1P(C)C
C -3.1449 0.0085 0.6716
C -1.9083 -0.6950 0.1827
O -1.9549 -1.5928 -0.6308
C -0.5859 -0.2648 0.7945
C -0.1343 -1.4080 1.7167
C 1.2058 -1.1090 2.3691
C 2.2585 -0.8462 1.3032
C 1.8362 0.2965 0.3869
C 0.4719 0.0605 -0.2728
P 0.0039 1.5890 -1.2280
C 1.4211 1.6833 -2.3968
C -1.2370 0.9496 -2.4279
H -3.0706 1.0723 0.4371
H -4.0332 -0.4183 0.2162
H -3.2038 -0.0713 1.7584
H -0.7499 0.6308 1.4029
H -0.9004 -1.5855 2.4759
H -0.0608 -2.3178 1.1159
H 1.5043 -1.9421 3.0066
H 1.1122 -0.2298 3.0135
H 3.2196 -0.6113 1.7632
H 2.4011 -1.7531 0.7087
H 2.5938 0.4425 -0.3827
H 1.7931 1.2249 0.9678
H 0.5372 -0.7905 -0.9601
H 1.6516 0.7110 -2.8365
H 1.1525 2.3729 -3.1968
H 2.3082 2.0754 -1.9047
H -0.9362 -0.0020 -2.8668
H -1.3360 1.6944 -3.2182
H -2.2149 0.8259 -1.9691

Rotational constants (GHz): 0.903, 0.776, 0.477

## CC(=O)Nc1cc(N(OCc2ccccc2F)C(F)F)oc1F, C14H12F4N2O3

35
CC(=O)Nc1cc(N(OCc2ccccc2F)C(F)F)oc1F
C -2.5347 0.7527 4.5933
C -2.0101 1.0704 3.2159
O -2.6280 1.7552 2.4258
N -0.7889 0.5243 2.9254
C -0.1068 0.6978 1.7202
C -0.5382 1.3075 0.4945
C 0.5063 1.1920 -0.3624
N 0.6916 1.5023 -1.7145
O -0.4138 1.0137 -2.4802
C 0.0177 -0.1279 -3.2264
C 0.4486 -1.2522 -2.3329
C 1.7815 -1.6409 -2.2325
C 2.1744 -2.6416 -1.3508
C 1.2280 -3.2625 -0.5445
C -0.1118 -2.8941 -0.6248
C -0.4702 -1.9037 -1.5186
F -1.7630 -1.5494 -1.6019
C 0.7359 2.9106 -2.0039
F 1.6636 3.4629 -1.2057
F 1.1264 3.0672 -3.2796
O 1.5636 0.5494 0.2291
C 1.1556 0.2797 1.4699
F 2.0219 -0.3368 2.2458
H -2.7068 1.6890 5.1185
H -3.4926 0.2492 4.4875
H -1.8635 0.1296 5.1798
H -0.3264 -0.0130 3.6361
H -1.5012 1.7390 0.2995
H 0.8326 0.1592 -3.8909
H -0.8600 -0.3947 -3.8117
H 2.5167 -1.1334 -2.8423
H 3.2144 -2.9248 -1.2838
H 1.5272 -4.0357 0.1483
H -0.8717 -3.3611 -0.0160
H -0.2183 3.4203 -1.8662

Rotational constants (GHz): 0.304, 0.216, 0.169